Calculated positions (Å), a relaxed molecule. Atoms in the order of the SMILES, hydrogens last

Positions:
C1 -1.274 1.528 -2.861
C2 -1.528 1.065 -1.778
C3 -1.820 0.504 -0.461
C4 -0.726 -0.422 0.063
Cl5 -0.644 -1.900 -0.954
C6 0.632 0.254 0.107
C7 1.733 -0.593 0.696
N8 1.519 -0.900 2.152
O9 0.732 -0.208 2.782
O10 2.174 -1.817 2.613
H11 -1.063 1.930 -3.820
H12 -2.762 -0.041 -0.495
H13 -1.937 1.315 0.261
H14 -1.014 -0.768 1.052
H15 0.924 0.521 -0.910
H16 0.533 1.177 0.678
H17 1.830 -1.560 0.212
H18 2.693 -0.084 0.663

Bonds of each atom but hydrogen, with their lengths:
C1: C2 1.205, H11 1.061
C2: C1 1.205, C3 1.461
C3: C2 1.461, C4 1.526, H12 1.089, H13 1.092
C4: C3 1.526, Cl5 1.796, C6 1.518, H14 1.087
Cl5: C4 1.796
C6: C4 1.518, C7 1.509, H15 1.091, H16 1.090
C7: C6 1.509, N8 1.503, H17 1.086, H18 1.087
N8: C7 1.503, O9 1.223, O10 1.218
O9: N8 1.223
O10: N8 1.218

Double bond: N8=O9
Triple bond: C1#C2

C4 [C@@H]: H14, Cl5, C6 clockwise seen from C3

SMILES: C#CC[C@@H](Cl)CC[N+](=O)[O-]